# Calculated tautomeric equilibria (gas phase, 298.15 K, ±0.3 to 0.7 kcal/mol)

tautomer A: tautomer B, ΔH (A to B) (kcal/mol), ΔG (A to B) (kcal/mol)
CCC(=O)CCl: CC=C(O)CCl, 8.4, 8.7
CCC(=O)CCl: CCC(O)=CCl, 6.6, 7.3
CC(=O)NCOC1CS1: C=C(O)NCOC1CS1, 25.5, 26.3
CC(=O)NCOC1CS1: CC(O)=NCOC1CS1, 13.7, 14.2
COP(=O)(OC)OCC(=O)O: COP(=O)(OC)OC=C(O)O, 20.7, 20.6
CSCNC(=O)OCS(C)(=O)=O: CSCN=C(O)OCS(C)(=O)=O, 20.3, 19.9
O=C1CC(Cc2ccccc2)CN1Br: OC1=CC(Cc2ccccc2)CN1Br, 22.0, 22.1
C=Cc1nc(S)cs1: C=CC1=NC(=S)CS1, 8.2, 8.9
NC(=O)c1cc(S)oc1Cc1ccccc1: N=C(O)C1=C(Cc2ccccc2)OC(=S)C1, 15.6, 16.3
NC(=O)c1cc(S)oc1Cc1ccccc1: NC(=O)C1=C(Cc2ccccc2)OC(=S)C1, 3.7, 3.3
NC(=O)c1cc(S)oc1Cc1ccccc1: N=C(O)c1cc(S)oc1Cc1ccccc1, 14.3, 14.6
CC(=O)CNS(=O)(=O)c1ccccc1: CC(O)=CNS(=O)(=O)c1ccccc1, 6.5, 7.2
CC(=O)CNS(=O)(=O)c1ccccc1: C=C(O)CNS(=O)(=O)c1ccccc1, 12.7, 13.1
C[Si](C)(C)c1ccc(Cl)c(O)c1: C[Si](C)(C)C1=CC(=O)C(Cl)C=C1, 23.6, 23.0
C=CC(=O)CCC(=O)C#CC: CC#CC(=O)C=CC(=O)CC, -0.9, -1.7
C=CC(=O)CCC(=O)C#CC: C=CC(=O)CC=C(O)C#CC, 8.0, 8.5
C=CC(=O)CCC(=O)C#CC: C=CC(O)=CC=C(O)C#CC, 11.8, 11.5
C=CC(=O)CCC(=O)C#CC: CC#CC(=O)C=CC(O)=CC, 3.7, 3.8
O=C(O)C1CC([N+](=O)[O-])CCC1=O: O=C(O)C1CC(=[N+]([O-])O)CC=C1O, 19.7, 19.5
O=C(O)C1CC([N+](=O)[O-])CCC1=O: O=C(O)C1=C(O)CCC(=[N+]([O-])O)C1, 7.5, 7.8
O=C(O)C1CC([N+](=O)[O-])CCC1=O: O=C(O)C1CC([N+](=O)[O-])CC=C1O, 8.2, 8.3
O=C(O)C1CC([N+](=O)[O-])CCC1=O: [O-][N+](O)=C1CC=C(O)C(=C(O)O)C1, 35.9, 35.5
CCc1cnc(Cl)cn1: CC=C1C=NC(Cl)=CN1, 22.1, 21.5